Conformers, calculated (gas phase, atoms numbered as in the SMILES, hydrogens last, from a machine-learned potential, ±0.4 kJ/mol)

C=CC/C=C\C=C/C

| conformer | shape | relative energy (kJ/mol) |
| --- | --- | --- |
| 1 | C1-C2-C3-C4 115°; C2-C3-C4-C5 112°; C4-C5-C6-C7 178° | 0.0 |
| 2 | C1-C2-C3-C4 -12°; C2-C3-C4-C5 107°; C4-C5-C6-C7 177° | 0.1 |
| 3 | C1-C2-C3-C4 120°; C2-C3-C4-C5 106°; C4-C5-C6-C7 -179° | 0.1 |
| 4 | C1-C2-C3-C4 -119°; C2-C3-C4-C5 110°; C4-C5-C6-C7 178° | 2.1 |
| 5 | C1-C2-C3-C4 117°; C2-C3-C4-C5 128°; C4-C5-C6-C7 54° | 7.6 |

CC(=O)C/C=C/C=C/C=C\N(C)C

| conformer | shape | relative energy (kJ/mol) |
| --- | --- | --- |
| 1 | C1-C2-C4-C5 -81°; C2-C4-C5-C6 114°; C5-C6-C7-C8 -180°; C7-C8-C9-C10 -178°; C9-C10-N11-C12 -152° | 0.0 |
| 2 | C1-C2-C4-C5 -80°; C2-C4-C5-C6 112°; C5-C6-C7-C8 180°; C7-C8-C9-C10 -179°; C9-C10-N11-C12 -151° | 0.0 |
| 3 | C1-C2-C4-C5 -83°; C2-C4-C5-C6 116°; C5-C6-C7-C8 -179°; C7-C8-C9-C10 179°; C9-C10-N11-C12 5° | 0.1 |
| 4 | C1-C2-C4-C5 -163°; C2-C4-C5-C6 132°; C5-C6-C7-C8 -179°; C7-C8-C9-C10 -177°; C9-C10-N11-C12 -5° | 2.0 |
| 5 | C1-C2-C4-C5 -164°; C2-C4-C5-C6 130°; C5-C6-C7-C8 179°; C7-C8-C9-C10 172°; C9-C10-N11-C12 -63° | 4.6 |

CC(=O)C/C=C/C=C\C=C/N(C)C

| conformer | shape | relative energy (kJ/mol) |
| --- | --- | --- |
| 1 | C1-C2-C4-C5 169°; C2-C4-C5-C6 -130°; C5-C6-C7-C8 178°; C7-C8-C9-C10 176°; C9-C10-N11-C12 5° | 0.0 |
| 2 | C1-C2-C4-C5 53°; C2-C4-C5-C6 107°; C5-C6-C7-C8 179°; C7-C8-C9-C10 176°; C9-C10-N11-C12 4° | 0.4 |
| 3 | C1-C2-C4-C5 -56°; C2-C4-C5-C6 -107°; C5-C6-C7-C8 -179°; C7-C8-C9-C10 -177°; C9-C10-N11-C12 -152° | 0.6 |
| 4 | C1-C2-C4-C5 50°; C2-C4-C5-C6 108°; C5-C6-C7-C8 180°; C7-C8-C9-C10 -168°; C9-C10-N11-C12 59° | 2.5 |
| 5 | C1-C2-C4-C5 166°; C2-C4-C5-C6 -128°; C5-C6-C7-C8 -180°; C7-C8-C9-C10 175°; C9-C10-N11-C12 -24° | 3.6 |

CC(=O)C/C=C/C=C\C=C\N(C)C

| conformer | shape | relative energy (kJ/mol) |
| --- | --- | --- |
| 1 | C1-C2-C4-C5 82°; C2-C4-C5-C6 -114°; C5-C6-C7-C8 179°; C7-C8-C9-C10 -179°; C9-C10-N11-C12 -150° | 0.0 |
| 2 | C1-C2-C4-C5 50°; C2-C4-C5-C6 107°; C5-C6-C7-C8 179°; C7-C8-C9-C10 180°; C9-C10-N11-C12 150° | 1.8 |
| 3 | C1-C2-C4-C5 -55°; C2-C4-C5-C6 -106°; C5-C6-C7-C8 -179°; C7-C8-C9-C10 180°; C9-C10-N11-C12 149° | 1.9 |
| 4 | C1-C2-C4-C5 80°; C2-C4-C5-C6 24°; C5-C6-C7-C8 -179°; C7-C8-C9-C10 180°; C9-C10-N11-C12 -9° | 3.1 |
| 5 | C1-C2-C4-C5 -174°; C2-C4-C5-C6 121°; C5-C6-C7-C8 41°; C7-C8-C9-C10 -177°; C9-C10-N11-C12 150° | 7.4 |